## Interaction energies of CO/C(C)=N/O and CSC, H···S, computed (gas phase, molecules kept rigid in the shapes that they have in contact, zero with the same shapes far apart, from a machine-learned potential, ±0.1 kcal/mol)

distance (Å): interaction energy (kcal/mol)
1.92: -2.2
2.12: -5.8
2.32: -6.5
2.52: -6.1
2.72: -5.3
3.02: -3.9
3.32: -2.8
3.82: -1.5
4.32: -0.9
5.32: -0.3
6.32: -0.1
8.32: 0.0